# Bonds broken and formed (computed, gas phase, 298.15 K, bond dissociation enthalpies in kcal/mol, from a machine-learned potential, ±0.5 kcal/mol)

CCC(Br)COC + bromine, BrBr → hydrogen bromide, Br + COCC(Br)C(C)Br: ΔH -12.0 kcal/mol
  broken: H-C in CCC(Br)COC 96.3, Br-Br in bromine, BrBr 46.0
  formed: H-Br in hydrogen bromide, Br 87.2, C-Br in COCC(Br)C(C)Br 67.1